Calculated isomers (gas phase, 298.15 K, machine-learned potential, ±0.3 kcal/mol):

C12H10ClNO

| isomer | enthalpy above the lowest of these (kcal/mol) |
| --- | --- |
| CC#C[C@H]1C(=O)N[C@@H]1c1ccc(Cl)cc1 | 0.0 |
| CC#C[C@H]1C(=O)N[C@H]1c1ccc(Cl)cc1 | 0.0 |

C13H14N4S

| isomer | enthalpy above the lowest of these (kcal/mol) |
| --- | --- |
| Nc1ccnc(/N=C\[C@H]2CCNc3sccc32)c1 | 2.3 |
| Nc1ccnc(/N=C/[C@H]2CCNc3sccc32)c1 | 0.0 |

C8H13F3O

| isomer | enthalpy above the lowest of these (kcal/mol) |
| --- | --- |
| CC(C)[C@H]1C[C@@H](C(F)(F)F)CO1 | 0.2 |
| CC(C)[C@H]1C[C@H](C(F)(F)F)CO1 | 0.0 |

C16H17N7O

| isomer | enthalpy above the lowest of these (kcal/mol) |
| --- | --- |
| C=C(/C=N\[C@H]1CCCc2[nH]cnc21)n1ncc2nc(CO)ncc21 | 5.8 |
| C=C(/C=N/[C@H]1CCCc2[nH]cnc21)n1ncc2nc(CO)ncc21 | 0.0 |